**Vibrations (computed, gas phase, harmonic)**

O=[N+]([O-])c1cc(F)c(OC(F)(F)F)cn1, C6H2F4N2O3

Harmonic vibrations (cm^-1): 30, 39, 57, 60, 146, 207, 211, 245, 297, 362, 396, 443, 457, 482, 533, 572, 589, 598, 642, 680, 701, 753, 782, 826, 838, 908, 926, 958, 963, 1097, 1224, 1228, 1245, 1286, 1296, 1322, 1330, 1377, 1420, 1534, 1618, 1640, 1659, 3205, 3253
Zero-point energy: 241.9 kJ/mol
Entropy at 298.15 K (vibrations below 60 cm^-1 counted as 60): 465.4 J/(mol K)
Rotational constants (GHz): 1.523, 0.317, 0.281

NN[C@@H]1CSc2ccccc2C1, C9H12N2S

Harmonic vibrations (cm^-1): 35, 93, 120, 185, 235, 272, 298, 313, 364, 383, 440, 451, 510, 514, 562, 670, 696, 716, 745, 758, 786, 832, 869, 892, 913, 937, 964, 994, 1013, 1054, 1079, 1094, 1098, 1148, 1166, 1176, 1185, 1216, 1273, 1276, 1293, 1314, 1319, 1342, 1357, 1393, 1468, 1475, 1490, 1515, 1518, 1613, 1641, 1675, 3026, 3053, 3070, 3094, 3126, 3167, 3175, 3193, 3208, 3452, 3475, 3578
Zero-point energy: 528.5 kJ/mol
Entropy at 298.15 K (vibrations below 60 cm^-1 counted as 60): 422.4 J/(mol K)
Rotational constants (GHz): 1.254, 0.735, 0.555

CC(C)CC(=O)c1cccc(S(C)(=O)=O)c1, C12H16O3S

Harmonic vibrations (cm^-1): 23, 34, 46, 68, 101, 116, 155, 165, 207, 226, 229, 259, 261, 291, 299, 319, 354, 389, 410, 422, 439, 446, 503, 526, 544, 612, 661, 700, 726, 779, 822, 848, 855, 896, 934, 945, 968, 973, 975, 978, 984, 1014, 1019, 1029, 1103, 1125, 1129, 1160, 1182, 1187, 1208, 1246, 1261, 1308, 1336, 1342, 1352, 1372, 1381, 1407, 1409, 1423, 1447, 1456, 1460, 1462, 1496, 1501, 1511, 1512, 1521, 1624, 1642, 1747, 3014, 3026, 3029, 3049, 3060, 3063, 3098, 3104, 3112, 3131, 3166, 3176, 3195, 3207, 3213, 3215
Zero-point energy: 686.2 kJ/mol
Entropy at 298.15 K (vibrations below 60 cm^-1 counted as 60): 543.0 J/(mol K)
Rotational constants (GHz): 0.829, 0.241, 0.201